## Computed conformers of O=[N+]([O-])[C@]12CCCCN[C@@H]1C2 (isolated molecules, atoms numbered as in the SMILES, hydrogens last, machine-learned potential, ±0.4 kJ/mol)

conformer	shape	ΔE (kJ/mol)
1	O1-N2-C4-C5 166°	0.0
2	O1-N2-C4-C5 177°	10.8